Calculated enthalpies of isomers (isolated molecules, 298.15 K):

C6H7NO3 (±0.8 kJ/mol):

isomer: relative enthalpy (kJ/mol)
- O=[N+]([O-])/C=C/C=C/[C@@H]1CO1: 0.0
- O=[N+]([O-])/C=C/C=C\[C@@H]1CO1: 6.5
- O=[N+]([O-])/C=C\C=C\[C@@H]1CO1: 8.2
- O=[N+]([O-])/C=C\C=C/[C@@H]1CO1: 18.0

C4H6BrF (±0.7 kJ/mol):

- FC/C=C/CBr: 0.0
- FC/C=C\CBr: 7.6

C6H15NOSi (±1.7 kJ/mol):

- C=CCCO[SiH2]N(C)C: 0.0
- C[Si](C)(C)[C@@H]1CNCO1: 21.7
- CC(C)COC(=N)C[SiH3]: 79.2
- CC(=O)CC[C@@H]([SiH3])CN: 88.0
- CC/C(=N\O)[Si](C)(C)C: 90.7
- CCC/C(=N\C[SiH3])OC: 133.9
- CN(C)C[C@@H]([SiH3])CC=O: 158.4
- CC(C)(C)/C(C[SiH3])=N/O: 190.0